**Bond dissociation enthalpy by substituent (computed, gas phase, 298.15 K, ±2 kJ/mol)**

substituent	molecule	product	bond dissociation enthalpy (kJ/mol)
acetyl	CC(=O)c1cccc(C(=O)NCN(C)C)c1	CC(=O)c1cccc(C(=O)N[CH]N(C)C)c1 + [H]	383.9
methylsulfonyl	CN(C)CNC(=O)c1cccc(S(C)(=O)=O)c1	CN(C)[CH]NC(=O)c1cccc(S(C)(=O)=O)c1 + [H]	384.6
nitro	CN(C)CNC(=O)c1cccc([N+](=O)[O-])c1	CN(C)[CH]NC(=O)c1cccc([N+](=O)[O-])c1 + [H]	385.1
hydroxymethyl	CN(C)CNC(=O)c1cccc(CO)c1	CN(C)[CH]NC(=O)c1cccc(CO)c1 + [H]	386.1
hydroxy	CN(C)CNC(=O)c1cccc(O)c1	CN(C)[CH]NC(=O)c1cccc(O)c1 + [H]	386.3
ethynyl	C#Cc1cccc(C(=O)NCN(C)C)c1	C#Cc1cccc(C(=O)N[CH]N(C)C)c1 + [H]	386.9
dimethylamino	CN(C)CNC(=O)c1cccc(N(C)C)c1	CN(C)[CH]NC(=O)c1cccc(N(C)C)c1 + [H]	387.4
ethyl	CCc1cccc(C(=O)NCN(C)C)c1	CCc1cccc(C(=O)N[CH]N(C)C)c1 + [H]	388.1

substituent	molecule	product	bond dissociation enthalpy (kJ/mol)
ethyl	CCCN(C)C(=O)CS	CCC[N]C(=O)CS + [CH3]	369.5
methylthio	CSCN(C)C(=O)CS	CSC[N]C(=O)CS + [CH3]	371.9
benzyl	CN(CCc1ccccc1)C(=O)CS	[CH3] + O=C(CS)[N]CCc1ccccc1	372.6
methoxycarbonyl	COC(=O)CN(C)C(=O)CS	COC(=O)C[N]C(=O)CS + [CH3]	373.5
vinyl	C=CCN(C)C(=O)CS	C=CC[N]C(=O)CS + [CH3]	375.0
methoxy	COCN(C)C(=O)CS	COC[N]C(=O)CS + [CH3]	377.5
carbamoyl	CN(CC(N)=O)C(=O)CS	[CH3] + NC(=O)C[N]C(=O)CS	379.9
fluoro	CN(CF)C(=O)CS	[CH3] + O=C(CS)[N]CF	383.7

substituent	molecule	product	bond dissociation enthalpy (kJ/mol)
vinyl	C=CCNC(=O)C(N)S(C)(=O)=O	C=C[CH]NC(=O)C(N)S(C)(=O)=O + [H]	335.8
ethynyl	C#CCNC(=O)C(N)S(C)(=O)=O	C#C[CH]NC(=O)C(N)S(C)(=O)=O + [H]	347.6
carboxy	CS(=O)(=O)C(N)C(=O)NCC(=O)O	CS(=O)(=O)C(N)C(=O)N[CH]C(=O)O + [H]	371.5
carbamoyl	CS(=O)(=O)C(N)C(=O)NCC(N)=O	CS(=O)(=O)C(N)C(=O)N[CH]C(N)=O + [H]	372.9
methyl	CCNC(=O)C(N)S(C)(=O)=O	C[CH]NC(=O)C(N)S(C)(=O)=O + [H]	388.0
methoxy	COCNC(=O)C(N)S(C)(=O)=O	CO[CH]NC(=O)C(N)S(C)(=O)=O + [H]	396.4
chloro	CS(=O)(=O)C(N)C(=O)NCCl	CS(=O)(=O)C(N)C(=O)N[CH]Cl + [H]	396.6
fluoro	CS(=O)(=O)C(N)C(=O)NCF	CS(=O)(=O)C(N)C(=O)N[CH]F + [H]	413.9